## Conformers, computed (isolated molecules, atoms numbered as in the SMILES, hydrogens last, ±0.1 kcal/mol)

### N#C[C@@H]1CCCc2ccc(S(N)(=O)=O)c(O)c21

conformer  shape                                                                                              ΔE (kcal/mol)
1          C9-C10-S11-N12 -77°; C10-S11-N12-H27 133°; C10-C15-O16-H29 6°; hydrogen bond O16-H···O14 1.75 Å    0.00
2          C9-C10-S11-N12 83°; C10-S11-N12-H27 -121°; C10-C15-O16-H29 -10°; hydrogen bond O16-H···O13 1.77 Å  0.45

### Clc1ccc(/C=C/C=C/[C@@H]2CO2)cc1

conformer  shape                                                    ΔE (kcal/mol)
1          C4-C5-C6-C7 1°; C6-C7-C8-C9 -179°; C8-C9-C10-C11 69°     0.00
2          C4-C5-C6-C7 -167°; C6-C7-C8-C9 -178°; C8-C9-C10-C11 69°  0.05
3          C4-C5-C6-C7 -166°; C6-C7-C8-C9 30°; C8-C9-C10-C11 69°    3.14
4          C4-C5-C6-C7 164°; C6-C7-C8-C9 -33°; C8-C9-C10-C11 67°    3.33

### Clc1ccc(/C=C\C=C/[C@@H]2CO2)cc1

conformer  shape                                                    ΔE (kcal/mol)
1          C4-C5-C6-C7 146°; C6-C7-C8-C9 168°; C8-C9-C10-C11 -151°  0.00
2          C4-C5-C6-C7 -142°; C6-C7-C8-C9 47°; C8-C9-C10-C11 -135°  1.12
3          C4-C5-C6-C7 39°; C6-C7-C8-C9 -175°; C8-C9-C10-C11 -74°   1.73
4          C4-C5-C6-C7 142°; C6-C7-C8-C9 175°; C8-C9-C10-C11 -80°   1.88
5          C4-C5-C6-C7 146°; C6-C7-C8-C9 -51°; C8-C9-C10-C11 -159°  2.77

### C[C@@H](c1ccccn1)[C@@H]1CC[C@@H]2CC[C@H]2C1

conformer  shape                                  ΔE (kcal/mol)
1          C1-C2-C3-C4 -114°; C1-C2-C9-C10 -179°  0.00
2          C1-C2-C3-C4 62°; C1-C2-C9-C10 -180°    0.85
3          C1-C2-C3-C4 23°; C1-C2-C9-C10 57°      1.16
4          C1-C2-C3-C4 -132°; C1-C2-C9-C10 -66°   1.55

### C[C@@H](c1ccccn1)[C@@H]1CC[C@H]2CC[C@H]2C1

conformer  shape                                 ΔE (kcal/mol)
1          C1-C2-C3-C4 -114°; C1-C2-C9-C10 178°  0.00
2          C1-C2-C3-C4 63°; C1-C2-C9-C10 177°    0.87
3          C1-C2-C3-C4 -139°; C1-C2-C9-C10 -69°  1.08
4          C1-C2-C3-C4 -132°; C1-C2-C9-C10 -54°  3.18

### COC(=O)c1nc2c(n1C(C)C)OC[C@@H]1NCC[C@]21SC

conformer  shape                                                                        ΔE (kcal/mol)
1          C1-O2-C3-O4 0°; O2-C3-C5-N6 -2°; C8-N9-C10-C11 -62°; C18-C19-S20-C21 -66°    0.00
2          C1-O2-C3-O4 1°; O2-C3-C5-N6 4°; C8-N9-C10-C11 66°; C18-C19-S20-C21 -62°      1.18
3          C1-O2-C3-O4 -2°; O2-C3-C5-N6 -9°; C8-N9-C10-C11 -64°; C18-C19-S20-C21 -173°  1.88
4          C1-O2-C3-O4 0°; O2-C3-C5-N6 -1°; C8-N9-C10-C11 116°; C18-C19-S20-C21 -62°    2.18
5          C1-O2-C3-O4 1°; O2-C3-C5-N6 4°; C8-N9-C10-C11 -61°; C18-C19-S20-C21 50°      2.94